Computed isomers (isolated molecules, 298.15 K)

C8H16ClNO (±0.2 kcal/mol):

{"isomer": "CC[C@H]1[C@H](CCO)CN[C@@H]1Cl", "delta_h_relative_to_the_lowest_isomer_listed_kcal_per_mol": 0.0}
{"isomer": "CC[C@H]1[C@H](CCO)CN[C@H]1Cl", "delta_h_relative_to_the_lowest_isomer_listed_kcal_per_mol": 0.4}
{"isomer": "CC[C@H]1[C@@H](CCO)CN[C@@H]1Cl", "delta_h_relative_to_the_lowest_isomer_listed_kcal_per_mol": 1.8}
{"isomer": "CC[C@H]1[C@@H](CCO)CN[C@H]1Cl", "delta_h_relative_to_the_lowest_isomer_listed_kcal_per_mol": 2.1}

C6H10F3NS (±0.5 kcal/mol):

{"isomer": "N[C@H]1CCC[C@@H](C(F)(F)F)S1", "delta_h_relative_to_the_lowest_isomer_listed_kcal_per_mol": 0.0}
{"isomer": "FC(F)(F)[C@H]1CCC[C@H](S)N1", "delta_h_relative_to_the_lowest_isomer_listed_kcal_per_mol": 1.4}
{"isomer": "FC(F)(F)N1CCC(S)CC1", "delta_h_relative_to_the_lowest_isomer_listed_kcal_per_mol": 1.8}
{"isomer": "CS[C@H]1CCN(C(F)(F)F)C1", "delta_h_relative_to_the_lowest_isomer_listed_kcal_per_mol": 9.1}
{"isomer": "FC(F)(F)C1CCN(S)CC1", "delta_h_relative_to_the_lowest_isomer_listed_kcal_per_mol": 11.9}
{"isomer": "CSN1CC[C@H](C(F)(F)F)C1", "delta_h_relative_to_the_lowest_isomer_listed_kcal_per_mol": 16.1}

C10H9NO4S (±0.3 kcal/mol):

{"isomer": "O=C1OC[C@H](c2ccc([N+](=O)[O-])cc2)[C@H]1S", "delta_h_relative_to_the_lowest_isomer_listed_kcal_per_mol": 0.0}
{"isomer": "O=C1OC[C@H](c2ccc([N+](=O)[O-])cc2)[C@@H]1S", "delta_h_relative_to_the_lowest_isomer_listed_kcal_per_mol": 1.0}

C10H20N2O2S (±0.2 kcal/mol):

{"isomer": "CS(=O)(=O)[C@H]1CCCC[C@@H]2NCNC[C@H]12", "delta_h_relative_to_the_lowest_isomer_listed_kcal_per_mol": 0.0}
{"isomer": "CS(=O)(=O)[C@H]1CCCC[C@H]2NCNC[C@H]21", "delta_h_relative_to_the_lowest_isomer_listed_kcal_per_mol": 0.7}
{"isomer": "CS(=O)(=O)[C@H]1CCCC[C@@H]2NCNC[C@@H]12", "delta_h_relative_to_the_lowest_isomer_listed_kcal_per_mol": 0.8}
{"isomer": "CS(=O)(=O)[C@H]1CCCC[C@H]2NCNC[C@@H]21", "delta_h_relative_to_the_lowest_isomer_listed_kcal_per_mol": 0.9}

C19H15N5 (±1 kcal/mol):

{"isomer": "C=Cc1ncccc1/N=N/c1cccc(/N=C/c2ccccc2)n1", "delta_h_relative_to_the_lowest_isomer_listed_kcal_per_mol": 0.0}
{"isomer": "C#Cc1nncc2c1[C@H](/N=C/c1ccc3cnncc3c1)CCC2", "delta_h_relative_to_the_lowest_isomer_listed_kcal_per_mol": 37.0}

C16H20N4O3S (±1 kcal/mol):

{"isomer": "CS(=O)(=O)c1c[nH]cc1C(=O)Nc1cc(CN)c2c(n1)CCCC2", "delta_h_relative_to_the_lowest_isomer_listed_kcal_per_mol": 0.0}
{"isomer": "CC(=O)N[C@H]1[C@@H]2CS[C@H](OCc3cccc(O)c3)C[C@H]2NN1C#N", "delta_h_relative_to_the_lowest_isomer_listed_kcal_per_mol": 43.9}
{"isomer": "NNc1onc2c(CS[C@H]3C[C@@H]4CCC[C@]4(C(=O)O)C3)cncc12", "delta_h_relative_to_the_lowest_isomer_listed_kcal_per_mol": 54.6}
{"isomer": "CC(C)(C1CCC1)S(=O)(=O)Nc1cncc2nnc3c(c12)OCC3", "delta_h_relative_to_the_lowest_isomer_listed_kcal_per_mol": 62.6}